Geometry, calculated (gas phase, Å, at the energy minimum)

**N#Cc1cc(Cc2ccccc2)cc(C2CC2)c1, C17H15N**

Rotational constants (GHz): 0.590, 0.273, 0.209

33
C17H15N
N 3.4222 4.6610 0.7710
C 2.8376 3.6624 0.7183
C 2.1141 2.4248 0.6520
C 1.9290 1.8003 -0.5820
C 1.2231 0.6044 -0.6495
C 1.0285 -0.0997 -1.9744
C -0.3723 -0.6234 -2.1586
C -1.4339 0.2650 -2.3394
C -2.7343 -0.2023 -2.4732
C -2.9943 -1.5696 -2.4223
C -1.9455 -2.4618 -2.2426
C -0.6419 -1.9885 -2.1128
C 0.7096 0.0550 0.5235
C 0.8882 0.6673 1.7648
C 0.3320 0.0883 3.0103
C -1.0187 -0.5861 2.9942
C 0.2183 -1.4066 3.1774
C 1.5994 1.8639 1.8197
H 2.3327 2.2526 -1.4775
H 1.7343 -0.9299 -2.0451
H 1.2761 0.5932 -2.7798
H -1.2369 1.3293 -2.3702
H -3.5451 0.4981 -2.6163
H -4.0065 -1.9340 -2.5250
H -2.1378 -3.5247 -2.2043
H 0.1739 -2.6872 -1.9760
H 0.1439 -0.8666 0.4554
H 0.5705 0.6470 3.9043
H -1.5242 -0.6363 2.0407
H -1.6612 -0.4329 3.8474
H 0.4215 -1.8137 4.1557
H 0.5493 -2.0163 2.3497
H 1.7487 2.3675 2.7649

**COc1ccnc(OC(C)=O)n1, C7H8N2O3**

Rotational constants (GHz): 1.609, 0.666, 0.519

20
C7H8N2O3
C -0.3487 -0.2942 3.1026
O -0.2839 -1.5300 2.3836
C -0.0014 -1.4442 1.0854
C 0.0401 -2.6328 0.3442
C 0.3360 -2.4980 -0.9896
N 0.5673 -1.3059 -1.5752
C 0.4922 -0.2822 -0.7618
O 0.7726 0.9467 -1.3172
C -0.3177 1.7246 -1.5910
C 0.1169 3.0537 -2.1206
O -1.4425 1.3544 -1.4172
N 0.2323 -0.2626 0.5413
H -1.1084 0.3543 2.6743
H 0.6116 0.2139 3.0743
H -0.6064 -0.5723 4.1179
H -0.1506 -3.5862 0.8092
H 0.3930 -3.3621 -1.6369
H 0.8095 2.9134 -2.9467
H -0.7529 3.6146 -2.4415
H 0.6409 3.5950 -1.3352